Calculated bonds broken and formed (gas phase, 298.15 K, bond dissociation enthalpies in kcal/mol, machine-learned potential, ±0.5 kcal/mol)

C=C(C=O)C1CO1 + OO -> C=C(O)C=O + OC1CO1: ΔH -61.5 kcal/mol
  broken: C-C in C=C(C=O)C1CO1 109.9, O-O in OO 50.1
  formed: C-O in C=C(O)C=O 116.0, C-O in OC1CO1 105.5

COc1ccncc1O + N -> COc1ccncc1N + O: ΔH -4.2 kcal/mol
  broken: C-O in COc1ccncc1O 111.3, N-H in N 107.2
  formed: C-N in COc1ccncc1N 104.1, O-H in O 118.6